Computed conformers of Cc1ccc([C@H](NBr)C(=O)O)cc1 (isolated molecules, atoms numbered as in the SMILES, hydrogens last, from a machine-learned potential, ±0.4 kJ/mol)

conformer: shape, ΔE (kJ/mol)
- 1: C4-C5-C6-N7 -103°; C5-C6-N7-Br8 175°; C5-C6-C9-O10 89°; C6-C9-O11-H21 177°, 0.0
- 2: C4-C5-C6-N7 44°; C5-C6-N7-Br8 77°; C5-C6-C9-O10 134°; C6-C9-O11-H21 -178°, 5.4
- 3: C4-C5-C6-N7 -123°; C5-C6-N7-Br8 170°; C5-C6-C9-O10 89°; C6-C9-O11-H21 176°, 7.0
- 4: C4-C5-C6-N7 68°; C5-C6-N7-Br8 179°; C5-C6-C9-O10 -95°; C6-C9-O11-H21 -179°, 7.2
- 5: C4-C5-C6-N7 -144°; C5-C6-N7-Br8 77°; C5-C6-C9-O10 154°; C6-C9-O11-H21 9°, 10.8